**Calculated conformers (isolated molecules, atoms numbered as in the SMILES, hydrogens last, from a machine-learned potential, ±0.1 kcal/mol)**

**OCC[C@H]1CC[C@H](B(O)O)CC1**

| conformer | shape | energy above the lowest (kcal/mol) |
| --- | --- | --- |
| 1 | H13-O1-C2-C3 -178°; O1-C2-C3-C4 -56°; C2-C3-C4-C5 179°; C6-C7-B8-O9 60°; C7-B8-O9-H24 -179°; C3 on C4 equatorial; B8 on C7 equatorial | 0.00 |
| 2 | H13-O1-C2-C3 -65°; O1-C2-C3-C4 60°; C2-C3-C4-C5 59°; C6-C7-B8-O9 -180°; C7-B8-O9-H24 0°; C3 on C4 equatorial; B8 on C7 equatorial | 2.65 |
| 3 | H13-O1-C2-C3 -178°; O1-C2-C3-C4 -174°; C2-C3-C4-C5 173°; C6-C7-B8-O9 -1°; C7-B8-O9-H24 0°; C3 on C4 equatorial; B8 on C7 equatorial | 2.75 |
| 4 | H13-O1-C2-C3 -178°; O1-C2-C3-C4 -58°; C2-C3-C4-C5 176°; C6-C7-B8-O9 132°; C7-B8-O9-H24 178°; C3 on C4 equatorial; B8 on C7 equatorial | 3.36 |

**CCO[C@@H]([C@@H](c1cccnn1)[Si](C)(C)C)[C@@H](CC)c1cc[nH]c1**

| conformer | shape | energy above the lowest (kcal/mol) |
| --- | --- | --- |
| 1 | C1-C2-O3-C4 180°; C2-O3-C4-C5 155°; O3-C4-C5-C6 -136°; C4-C5-C6-C7 56°; C4-C5-Si12-C13 -177° | 0.00 |
| 2 | C1-C2-O3-C4 -51°; C2-O3-C4-C5 175°; O3-C4-C5-C6 -168°; C4-C5-C6-C7 -128°; C4-C5-Si12-C13 83° | 0.55 |
| 3 | C1-C2-O3-C4 179°; C2-O3-C4-C5 127°; O3-C4-C5-C6 -70°; C4-C5-C6-C7 66°; C4-C5-Si12-C13 -163° | 1.07 |
| 4 | C1-C2-O3-C4 -177°; C2-O3-C4-C5 160°; O3-C4-C5-C6 69°; C4-C5-C6-C7 -83°; C4-C5-Si12-C13 -58° | 2.19 |
| 5 | C1-C2-O3-C4 82°; C2-O3-C4-C5 88°; O3-C4-C5-C6 73°; C4-C5-C6-C7 -72°; C4-C5-Si12-C13 47° | 3.49 |